## Conformers of C1CNCN[C@@H]2OCNC[C@@H]2C1 (calculated, gas phase, atoms numbered as in the SMILES, hydrogens last, from a machine-learned potential, ±0.1 kcal/mol)

conformer: shape | relative energy (kcal/mol)
- 1: N5 on C6 equatorial; C12 on C11 axial | 0.00
- 2: differs in other angles | 2.13
- 3: differs in other angles | 2.74
- 4: differs in other angles | 3.86
- 5: differs in other angles | 6.00